**Calculated conformers (isolated molecules, atoms numbered as in the SMILES, hydrogens last, from a machine-learned potential, ±0.4 kJ/mol)**

O=C(N[C@@H](Cl)CO)c1ccccc1:

| conformer | shape | relative energy (kJ/mol) |
| --- | --- | --- |
| 1 | O1-C2-N3-C4 7°; C2-N3-C4-Cl5 82°; N3-C4-C6-O7 -55°; C4-C6-O7-H18 -67°; O1-C2-C8-C9 -19° | 0.00 |
| 2 | O1-C2-N3-C4 8°; C2-N3-C4-Cl5 87°; N3-C4-C6-O7 -54°; C4-C6-O7-H18 -67°; O1-C2-C8-C9 19° | 1.25 |
| 3 | O1-C2-N3-C4 -147°; C2-N3-C4-Cl5 65°; N3-C4-C6-O7 -55°; C4-C6-O7-H18 -66°; O1-C2-C8-C9 43° | 17.59 |
| 4 | O1-C2-N3-C4 3°; C2-N3-C4-Cl5 88°; N3-C4-C6-O7 60°; C4-C6-O7-H18 165°; O1-C2-C8-C9 156° | 17.61 |

O=C(N[C@@H](F)C(=O)O)c1ccccc1:

| conformer | shape | relative energy (kJ/mol) |
| --- | --- | --- |
| 1 | O1-C2-N3-C4 0°; C2-N3-C4-F5 89°; N3-C4-C6-O7 -16°; C4-C6-O8-H17 177°; O1-C2-C9-C10 159° | 0.00 |
| 2 | O1-C2-N3-C4 -1°; C2-N3-C4-F5 95°; N3-C4-C6-O7 -11°; C4-C6-O8-H17 177°; O1-C2-C9-C10 20° | 0.17 |
| 3 | O1-C2-N3-C4 -9°; C2-N3-C4-F5 91°; N3-C4-C6-O7 30°; C4-C6-O8-H17 9°; O1-C2-C9-C10 156° | 6.23 |
| 4 | O1-C2-N3-C4 -9°; C2-N3-C4-F5 -56°; N3-C4-C6-O7 111°; C4-C6-O8-H17 13°; O1-C2-C9-C10 -155°; hydrogen bond O8-H···O1 1.73 Å | 7.64 |
| 5 | O1-C2-N3-C4 -12°; C2-N3-C4-F5 -56°; N3-C4-C6-O7 114°; C4-C6-O8-H17 12°; O1-C2-C9-C10 -24°; hydrogen bond O8-H···O1 1.70 Å | 8.94 |

O=C(NC(F)F)c1ccccc1:

| conformer | shape | relative energy (kJ/mol) |
| --- | --- | --- |
| 1 | O1-C2-N3-C4 4°; C2-N3-C4-F5 -141°; O1-C2-C7-C8 -22° | 0.00 |
| 2 | O1-C2-N3-C4 156°; C2-N3-C4-F5 -124°; O1-C2-C7-C8 139° | 12.18 |
| 3 | O1-C2-N3-C4 -4°; C2-N3-C4-F5 62°; O1-C2-C7-C8 23° | 21.06 |
| 4 | O1-C2-N3-C4 -149°; C2-N3-C4-F5 29°; O1-C2-C7-C8 38° | 26.35 |

O=C(N[C@@H](F)[N+](=O)[O-])c1ccccc1:

| conformer | shape | relative energy (kJ/mol) |
| --- | --- | --- |
| 1 | O1-C2-N3-C4 1°; C2-N3-C4-F5 99°; N3-C4-N6-O7 -40°; O1-C2-C9-C10 -21° | 0.00 |
| 2 | O1-C2-N3-C4 -1°; C2-N3-C4-F5 117°; N3-C4-N6-O7 -33°; O1-C2-C9-C10 -160° | 0.62 |
| 3 | O1-C2-N3-C4 2°; C2-N3-C4-F5 109°; N3-C4-N6-O7 -36°; O1-C2-C9-C10 -166° | 0.85 |
| 4 | O1-C2-N3-C4 6°; C2-N3-C4-F5 -72°; N3-C4-N6-O7 -138°; O1-C2-C9-C10 159° | 15.31 |

O=C(N[C@@H](F)c1ccccc1)c1ccccc1:

| conformer | shape | relative energy (kJ/mol) |
| --- | --- | --- |
| 1 | O1-C2-N3-C4 7°; C2-N3-C4-F5 83°; N3-C4-C6-C7 55°; O1-C2-C12-C13 -23° | 0.00 |
| 2 | O1-C2-N3-C4 8°; C2-N3-C4-F5 93°; N3-C4-C6-C7 63°; O1-C2-C12-C13 22° | 0.70 |
| 3 | O1-C2-N3-C4 7°; C2-N3-C4-F5 92°; N3-C4-C6-C7 72°; O1-C2-C12-C13 -157° | 1.02 |
| 4 | O1-C2-N3-C4 6°; C2-N3-C4-F5 88°; N3-C4-C6-C7 70°; O1-C2-C12-C13 2° | 1.84 |
| 5 | O1-C2-N3-C4 164°; C2-N3-C4-F5 101°; N3-C4-C6-C7 -130°; O1-C2-C12-C13 138° | 9.92 |

O=C(N[C@@H](O)C(F)(F)F)c1ccccc1:

| conformer | shape | relative energy (kJ/mol) |
| --- | --- | --- |
| 1 | O1-C2-N3-C4 5°; C2-N3-C4-O5 65°; N3-C4-O5-H18 -68°; N3-C4-C6-F7 62°; O1-C2-C10-C11 159°; hydrogen bond O5-H···O1 2.27 Å | 0.00 |
| 2 | O1-C2-N3-C4 1°; C2-N3-C4-O5 -38°; N3-C4-O5-H18 44°; N3-C4-C6-F7 176°; O1-C2-C10-C11 23°; hydrogen bond O5-H···O1 1.87 Å | 5.41 |
| 3 | O1-C2-N3-C4 2°; C2-N3-C4-O5 -39°; N3-C4-O5-H18 45°; N3-C4-C6-F7 174°; O1-C2-C10-C11 156°; hydrogen bond O5-H···O1 1.87 Å | 6.33 |
| 4 | O1-C2-N3-C4 8°; C2-N3-C4-O5 110°; N3-C4-O5-H18 -175°; N3-C4-C6-F7 -174°; O1-C2-C10-C11 -154° | 8.44 |